## Electron affinities of radicals, computed (isolated molecules, 298.15 K, ±0.6 kcal/mol)

| radical | anion | electron affinity (kcal/mol) |
| --- | --- | --- |
| CSCNC(=O)[C](CC1CC1)C(N)=O | CSCNC(=O)[C-](CC1CC1)C(N)=O | 55.8 |
| CSC[N]C(=O)C(CC1CC1)C(N)=O | CSC[N-]C(=O)C(CC1CC1)C(N)=O | 79.7 |
| CSCNC(=O)C(CC1CC1)C([NH])=O | CSCNC(=O)C(CC1CC1)C([NH-])=O | 83.8 |